Reaction enthalpies from bond strengths (computed, isolated molecules, 298.15 K, bond dissociation enthalpies in kJ/mol, from a machine-learned potential, ±2 kJ/mol)

CC(CN(C)C)[N+](=O)[O-] + hydrogen sulfide, S → CC(CS)[N+](=O)[O-] + dimethylamine, CNC
Broken: C-N in CC(CN(C)C)[N+](=O)[O-] 338.0, S-H in hydrogen sulfide, S 380.5
Formed: C-S in CC(CS)[N+](=O)[O-] 317.3, N-H in dimethylamine, CNC 392.6
ΔH = 718.5 - 709.9 = 8.6 kJ/mol

CC(CN)CC(C)(C)C + hydrogen, [H][H] → methylamine, CN + CCCC(C)(C)C
Broken: C-C in CC(CN)CC(C)(C)C 327.9, H-H in hydrogen, [H][H] 435.4
Formed: C-H in methylamine, CN 387.8, C-H in CCCC(C)(C)C 410.7
ΔH = 763.3 - 798.5 = -35.2 kJ/mol